Bond dissociation enthalpy by substituent (computed, gas phase, 298.15 K, machine-learned potential, ±2 kJ/mol):

substituent: molecule; product; bond dissociation enthalpy (kJ/mol)
isopropyl: CC(C)c1c[nH]c2cc(Cl)ccc12; CC(C)c1c[nH]c2[c]c(Cl)ccc12 + [H]; 481.5
ethyl: CCc1c[nH]c2cc(Cl)ccc12; CCc1c[nH]c2[c]c(Cl)ccc12 + [H]; 481.7
cyclopropyl: Clc1ccc2c(C3CC3)c[nH]c2c1; Clc1[c]c2[nH]cc(C3CC3)c2cc1 + [H]; 481.7
methyl: Cc1c[nH]c2cc(Cl)ccc12; Cc1c[nH]c2[c]c(Cl)ccc12 + [H]; 481.9
dimethylamino: CN(C)c1c[nH]c2cc(Cl)ccc12; CN(C)c1c[nH]c2[c]c(Cl)ccc12 + [H]; 482.0
phenyl: Clc1ccc2c(-c3ccccc3)c[nH]c2c1; Clc1[c]c2[nH]cc(-c3ccccc3)c2cc1 + [H]; 482.1
methylthio: CSc1c[nH]c2cc(Cl)ccc12; CSc1c[nH]c2[c]c(Cl)ccc12 + [H]; 482.1
amino: Nc1c[nH]c2cc(Cl)ccc12; Nc1c[nH]c2[c]c(Cl)ccc12 + [H]; 482.1
vinyl: C=Cc1c[nH]c2cc(Cl)ccc12; C=Cc1c[nH]c2[c]c(Cl)ccc12 + [H]; 482.2
hydroxymethyl: OCc1c[nH]c2cc(Cl)ccc12; OCc1c[nH]c2[c]c(Cl)ccc12 + [H]; 482.2
H: Clc1ccc2cc[nH]c2c1; Clc1[c]c2[nH]ccc2cc1 + [H]; 482.3
acetyl: CC(=O)c1c[nH]c2cc(Cl)ccc12; CC(=O)c1c[nH]c2[c]c(Cl)ccc12 + [H]; 482.8
bromo: Clc1ccc2c(Br)c[nH]c2c1; Clc1[c]c2[nH]cc(Br)c2cc1 + [H]; 483.1
ethynyl: C#Cc1c[nH]c2cc(Cl)ccc12; C#Cc1c[nH]c2[c]c(Cl)ccc12 + [H]; 483.1
methoxycarbonyl: COC(=O)c1c[nH]c2cc(Cl)ccc12; COC(=O)c1c[nH]c2[c]c(Cl)ccc12 + [H]; 483.2
chloro: Clc1ccc2c(Cl)c[nH]c2c1; Clc1[c]c2[nH]cc(Cl)c2cc1 + [H]; 483.3
fluoro: Fc1c[nH]c2cc(Cl)ccc12; Fc1c[nH]c2[c]c(Cl)ccc12 + [H]; 483.5
methylsulfonyl: CS(=O)(=O)c1c[nH]c2cc(Cl)ccc12; CS(=O)(=O)c1c[nH]c2[c]c(Cl)ccc12 + [H]; 483.6
trifluoromethyl: FC(F)(F)c1c[nH]c2cc(Cl)ccc12; FC(F)(F)c1c[nH]c2[c]c(Cl)ccc12 + [H]; 484.0
cyano: N#Cc1c[nH]c2cc(Cl)ccc12; N#Cc1c[nH]c2[c]c(Cl)ccc12 + [H]; 484.5